Conformers (computed, isolated molecules, atoms numbered as in the SMILES, hydrogens last, from a machine-learned potential, ±0.1 kcal/mol)

**CCN([C@H](N)c1ccncn1)[C@]1(N)CCOC1**

| conformer | shape | energy above the lowest (kcal/mol) |
| --- | --- | --- |
| 1 | C1-C2-N3-C4 67°; C2-N3-C4-N5 48°; N3-C4-N5-H24 166°; N3-C4-C6-C7 -44°; C2-N3-C12-N13 -57° | 0.00 |
| 2 | C1-C2-N3-C4 126°; C2-N3-C4-N5 65°; N3-C4-N5-H24 -87°; N3-C4-C6-C7 -64°; C2-N3-C12-N13 -59°; hydrogen bond N13-H···N5 2.27 Å | 0.24 |
| 3 | C1-C2-N3-C4 129°; C2-N3-C4-N5 54°; N3-C4-N5-H24 -103°; N3-C4-C6-C7 -70°; C2-N3-C12-N13 166°; hydrogen bond N5-H···N11 2.22 Å | 0.42 |
| 4 | C1-C2-N3-C4 -85°; C2-N3-C4-N5 58°; N3-C4-N5-H24 48°; N3-C4-C6-C7 -82°; C2-N3-C12-N13 -82° | 1.56 |
| 5 | C1-C2-N3-C4 52°; C2-N3-C4-N5 -98°; N3-C4-N5-H24 -150°; N3-C4-C6-C7 -39°; C2-N3-C12-N13 63°; hydrogen bond N5-H···N11 2.11 Å; hydrogen bond N13-H···N5 2.29 Å | 3.38 |

**C#Cc1cccc(OCC2CC2)c1**

| conformer | shape | energy above the lowest (kcal/mol) |
| --- | --- | --- |
| 1 | C6-C7-O8-C9 -178°; C7-O8-C9-C10 178°; O8-C9-C10-C11 82° | 0.00 |
| 2 | C6-C7-O8-C9 -2°; C7-O8-C9-C10 -178°; O8-C9-C10-C11 -151° | 0.27 |
| 3 | C6-C7-O8-C9 -180°; C7-O8-C9-C10 180°; O8-C9-C10-C11 -35° | 0.60 |
| 4 | C6-C7-O8-C9 177°; C7-O8-C9-C10 -77°; O8-C9-C10-C11 -147° | 0.76 |
| 5 | C6-C7-O8-C9 0°; C7-O8-C9-C10 -180°; O8-C9-C10-C11 -36° | 0.83 |

**CO[C@H](Cl)CCl**

| conformer | shape | energy above the lowest (kcal/mol) |
| --- | --- | --- |
| 1 | C1-O2-C3-Cl4 -73°; O2-C3-C5-Cl6 -69° | 0.00 |
| 2 | C1-O2-C3-Cl4 -69°; O2-C3-C5-Cl6 -172° | 1.02 |
| 3 | C1-O2-C3-Cl4 71°; O2-C3-C5-Cl6 -57° | 1.47 |
| 4 | C1-O2-C3-Cl4 -68°; O2-C3-C5-Cl6 59° | 2.18 |
| 5 | C1-O2-C3-Cl4 67°; O2-C3-C5-Cl6 -165° | 3.29 |

**C=C(/C=C/C)CCO**

| conformer | shape | energy above the lowest (kcal/mol) |
| --- | --- | --- |
| 1 | C1-C2-C3-C4 -179°; C1-C2-C6-C7 -98°; C2-C6-C7-O8 64°; C6-C7-O8-H20 -52° | 0.00 |
| 2 | C1-C2-C3-C4 178°; C1-C2-C6-C7 93°; C2-C6-C7-O8 67°; C6-C7-O8-H20 -56° | 1.02 |
| 3 | C1-C2-C3-C4 177°; C1-C2-C6-C7 102°; C2-C6-C7-O8 176°; C6-C7-O8-H20 178° | 1.54 |
| 4 | C1-C2-C3-C4 -179°; C1-C2-C6-C7 -100°; C2-C6-C7-O8 179°; C6-C7-O8-H20 64° | 1.79 |
| 5 | C1-C2-C3-C4 -179°; C1-C2-C6-C7 -2°; C2-C6-C7-O8 178°; C6-C7-O8-H20 63° | 2.09 |

**S[C@@H]1CC[C@H](CCl)CC1**

| conformer | shape | energy above the lowest (kcal/mol) |
| --- | --- | --- |
| 1 | H10-S1-C2-C3 -63°; C4-C5-C6-Cl7 172°; S1 on C2 axial; C6 on C5 equatorial | 0.00 |
| 2 | H10-S1-C2-C3 -63°; C4-C5-C6-Cl7 64°; S1 on C2 axial; C6 on C5 equatorial | 0.03 |
| 3 | H10-S1-C2-C3 63°; C4-C5-C6-Cl7 -63°; S1 on C2 axial; C6 on C5 equatorial | 0.16 |
| 4 | H10-S1-C2-C3 62°; C4-C5-C6-Cl7 64°; S1 on C2 axial; C6 on C5 equatorial | 0.19 |
| 5 | H10-S1-C2-C3 64°; C4-C5-C6-Cl7 173°; S1 on C2 equatorial; C6 on C5 axial | 0.58 |

**O=C(O)C/C=C\C(F)F**

| conformer | shape | energy above the lowest (kcal/mol) |
| --- | --- | --- |
| 1 | O1-C2-O3-H10 1°; O1-C2-C4-C5 14°; C2-C4-C5-C6 141°; C5-C6-C7-F8 117° | 0.00 |
| 2 | O1-C2-O3-H10 1°; O1-C2-C4-C5 5°; C2-C4-C5-C6 -56°; C5-C6-C7-F8 -33° | 0.14 |
| 3 | O1-C2-O3-H10 1°; O1-C2-C4-C5 -104°; C2-C4-C5-C6 88°; C5-C6-C7-F8 -133° | 0.53 |
| 4 | O1-C2-O3-H10 0°; O1-C2-C4-C5 4°; C2-C4-C5-C6 166°; C5-C6-C7-F8 25° | 0.75 |